# Geometry, computed (gas phase, Å, at the energy minimum)

31
C9H14F3NO3S
H -0.12 1.56 2.15
H -1.41 2.52 -1.21
H 1.44 -2.32 0.40
H -0.95 -3.14 2.13
C 0.91 0.19 0.93
H 0.14 -4.26 1.30
H 0.80 1.96 -1.60
C 0.79 -2.22 1.28
C -0.30 -3.26 1.27
S 1.69 0.07 -0.74
C -1.62 1.47 -0.98
H 0.46 2.28 0.67
C 2.08 0.36 1.92
N 0.69 0.97 -1.75
O -2.33 0.64 -3.65
F 2.60 1.59 1.83
H -0.82 -0.45 -1.57
F 3.07 -0.51 1.68
H -2.09 1.91 1.04
C -0.03 1.39 1.08
O 0.15 -0.94 1.26
C -1.44 1.21 0.51
H -2.65 1.29 -1.26
H 0.64 0.76 -3.71
H 1.41 -2.31 2.17
F 1.68 0.18 3.17
C -0.73 0.60 -1.86
C -1.18 0.67 -3.33
O -0.18 0.73 -4.22
H -0.90 -3.17 0.36
H -1.79 0.22 0.76
SMILES: CCO[C@]1(C(F)(F)F)CCC[C@@H](C(=O)O)NS1

25
C8H15NO
H 0.57 2.63 -1.69
H -1.09 -1.72 2.18
C 0.21 -0.89 -0.15
H 2.00 0.18 0.41
H -2.55 -0.77 1.94
H 0.66 -1.81 0.25
H 1.94 1.52 -1.49
H 0.48 0.64 -3.25
C 0.60 0.33 2.03
C 0.16 0.56 -2.21
H -1.77 -0.04 -0.27
H 1.53 -1.04 -1.84
H -0.11 -1.59 -2.17
H -0.92 0.75 -2.19
H -1.23 1.18 1.96
C -1.28 -0.90 0.20
C 0.47 -0.82 -1.65
C 0.92 0.28 0.54
H 1.05 -0.54 2.51
N -0.83 0.32 2.33
H 1.05 1.22 2.46
C -1.49 -0.82 1.71
O 0.51 1.52 -0.01
H -1.74 -1.80 -0.21
C 0.85 1.62 -1.38
SMILES: C1CO[C@H]2CNCC[C@H]2C1

22
C9H7F2N3O
C -0.10 -1.08 -4.14
C -0.83 0.65 2.86
H 1.87 0.19 0.12
H 2.52 0.85 2.40
C 0.91 1.24 4.49
H -1.69 -0.34 -0.77
N -0.73 -0.88 -2.90
O 1.26 -0.68 -1.80
C 0.06 -0.59 -1.79
C 1.12 0.32 0.88
H -1.58 0.78 3.63
C -0.23 0.11 0.58
H -1.67 -0.51 -2.94
F -0.07 0.07 -4.87
H -2.24 0.12 1.35
C 0.52 0.86 3.16
C 1.48 0.69 2.17
N -0.69 -0.24 -0.69
F -0.84 -1.95 -4.86
N 1.22 1.56 5.56
C -1.19 0.28 1.58
H 0.91 -1.45 -4.01
SMILES: N#Cc1ccc(NC(=O)NC(F)F)cc1

16
C5H6N2O2S
O 1.79 -1.20 -0.41
S 0.96 -0.77 0.67
H 1.21 0.81 -1.76
C -0.53 -1.70 0.68
N -1.77 -0.07 -2.23
O 1.47 -0.71 2.00
H 1.36 1.49 0.60
C 0.48 0.94 0.25
H 0.22 2.24 -1.44
C 0.32 1.17 -1.26
H -0.21 -2.72 0.93
H -1.19 -1.31 1.44
C -0.85 0.49 -1.82
C -0.68 1.36 1.03
H -0.98 -1.68 -0.31
N -1.62 1.66 1.63
SMILES: CS(=O)(=O)[C@H](C#N)CC#N